A relaxed molecule, calculated positions (Å). Atoms in no particular order

atom x y z
C1 0.893 -1.851 1.414
H2 0.056 -2.476 1.736
H3 -0.470 -0.723 -2.201
H4 1.511 -1.650 2.290
C5 1.722 -2.615 0.389
H6 2.069 -3.557 0.823
C7 -2.137 1.963 -2.135
H8 0.192 -3.286 -0.609
C9 0.217 1.934 0.931
C10 -0.702 0.039 -1.451
H11 1.572 3.078 2.078
C12 0.342 -0.568 0.863
H13 -2.888 0.057 -1.679
C14 -0.751 -0.738 -0.145
O15 1.018 -2.845 -0.821
C16 0.756 0.635 1.301
H17 -3.104 2.388 -2.362
H18 2.597 -2.032 0.107
H19 -1.274 2.610 -2.228
C20 0.724 3.079 1.405
C21 -2.013 0.689 -1.769
O22 -1.635 -1.550 0.051
H23 0.113 0.759 -1.457
H24 1.537 0.655 2.055
H25 0.300 4.035 1.136
H26 -0.646 1.972 0.278

Bonds of each atom but hydrogen, with their lengths:
C1: H2 1.093, H4 1.091, C5 1.524, C12 1.501
C5: C1 1.524, H6 1.094, O15 1.419, H18 1.089
C7: H17 1.080, H19 1.083, C21 1.331
C9: C16 1.454, C20 1.339, H26 1.083
C10: H3 1.094, C14 1.520, C21 1.497, H23 1.088
C12: C1 1.501, C14 1.497, C16 1.346
C14: C10 1.520, C12 1.497, O22 1.216
O15: C5 1.419, H8 0.960
C16: C9 1.454, C12 1.346, H24 1.086
C20: C9 1.339, H11 1.083, H25 1.080
C21: C7 1.331, C10 1.497, H13 1.083
O22: C14 1.216

Double bonds: C7=C21, C9=C20, C12=C16, C14=O22

SMILES: C=C/C=C(/CCO)C(=O)CC=C

Atoms in the order of the SMILES: C20, C9, C16, C12, C1, C5, O15, C14, O22, C10, C21, C7